**Conformers (calculated, isolated molecules, atoms numbered as in the SMILES, hydrogens last, from a machine-learned potential, ±0.4 kJ/mol)**

**CS[C@@H]1CN[C@H](N(C)C(=O)O)C[C@H]1Oc1ccccn1**

conformer: shape | ΔE (kJ/mol)
- 1: C1-S2-C3-C4 -155°; N5-C6-N7-C8 101°; C6-N7-C9-O10 -8°; N7-C9-O11-H32 179°; C12-C13-O14-C15 -159°; S2 on C3 axial; N7 on C6 equatorial; O14 on C13 axial; hydrogen bond N5-H···O10 2.27 Å | 0.0
- 2: C1-S2-C3-C4 -80°; N5-C6-N7-C8 97°; C6-N7-C9-O10 -8°; N7-C9-O11-H32 179°; C12-C13-O14-C15 -80°; S2 on C3 axial; N7 on C6 equatorial; O14 on C13 axial | 3.7
- 3: C1-S2-C3-C4 -80°; N5-C6-N7-C8 -64°; C6-N7-C9-O10 177°; N7-C9-O11-H32 -180°; C12-C13-O14-C15 -161°; S2 on C3 axial; N7 on C6 equatorial; O14 on C13 axial | 4.5
- 4: C1-S2-C3-C4 -82°; N5-C6-N7-C8 98°; C6-N7-C9-O10 -9°; N7-C9-O11-H32 179°; C12-C13-O14-C15 -166°; S2 on C3 axial; N7 on C6 equatorial; O14 on C13 axial | 23.3
- 5: C1-S2-C3-C4 -157°; N5-C6-N7-C8 -59°; C6-N7-C9-O10 -7°; N7-C9-O11-H32 -2°; C12-C13-O14-C15 -79°; S2 on C3 axial; N7 on C6 equatorial; O14 on C13 axial | 25.1

**CC(=O)OCC(=O)NCC(C)C**

- 1: C1-C2-O4-C5 -177°; C2-O4-C5-C6 -88°; O4-C5-C6-O7 -105°; C5-C6-N8-C9 -174°; C6-N8-C9-C10 82°; hydrogen bond N8-H···O3 2.07 Å | 0.0
- 2: C1-C2-O4-C5 179°; C2-O4-C5-C6 176°; O4-C5-C6-O7 176°; C5-C6-N8-C9 179°; C6-N8-C9-C10 -87° | 0.2
- 3: C1-C2-O4-C5 180°; C2-O4-C5-C6 -180°; O4-C5-C6-O7 -180°; C5-C6-N8-C9 -179°; C6-N8-C9-C10 104° | 0.6
- 4: C1-C2-O4-C5 176°; C2-O4-C5-C6 -64°; O4-C5-C6-O7 -39°; C5-C6-N8-C9 -175°; C6-N8-C9-C10 74° | 3.5
- 5: C1-C2-O4-C5 -173°; C2-O4-C5-C6 67°; O4-C5-C6-O7 26°; C5-C6-N8-C9 179°; C6-N8-C9-C10 84° | 7.1

**CSc1c(NO)cc2cccc(P(C)C)c2c1C=O**

- 1: C1-S2-C3-C4 86°; C3-C4-N5-O6 158°; C4-N5-O6-H24 122°; C11-C12-P13-C14 -79°; C16-C17-C18-O19 -79° | 0.0
- 2: C1-S2-C3-C4 95°; C3-C4-N5-O6 -153°; C4-N5-O6-H24 -123°; C11-C12-P13-C14 -77°; C16-C17-C18-O19 -76° | 2.3
- 3: C1-S2-C3-C4 76°; C3-C4-N5-O6 158°; C4-N5-O6-H24 123°; C11-C12-P13-C14 -28°; C16-C17-C18-O19 68° | 4.3
- 4: C1-S2-C3-C4 -85°; C3-C4-N5-O6 -68°; C4-N5-O6-H24 97°; C11-C12-P13-C14 -28°; C16-C17-C18-O19 72° | 9.1

**C[C@@H](CCN)C1CC1**

- 1: C1-C2-C3-C4 -174°; C2-C3-C4-N5 61°; C3-C4-N5-H17 -179°; C1-C2-C6-C7 78° | 0.0
- 2: C1-C2-C3-C4 -58°; C2-C3-C4-N5 -59°; C3-C4-N5-H17 70°; C1-C2-C6-C7 82° | 2.3

**CS(=O)(=O)O[C@@H]1CCC[C@@H]1C#N**

- 1: C1-S2-O5-C6 -88°; S2-O5-C6-C7 -110° | 0.0
- 2: C1-S2-O5-C6 -146°; S2-O5-C6-C7 -81° | 2.3
- 3: C1-S2-O5-C6 -169°; S2-O5-C6-C7 -157° | 3.8
- 4: C1-S2-O5-C6 180°; S2-O5-C6-C7 -88° | 8.2
- 5: C1-S2-O5-C6 -177°; S2-O5-C6-C7 -104° | 11.1

**CS(=O)(=O)O[C@@H]1CCC[C@H]1C#N**

- 1: C1-S2-O5-C6 155°; S2-O5-C6-C7 -177° | 0.0
- 2: C1-S2-O5-C6 -153°; S2-O5-C6-C7 -68° | 2.4
- 3: C1-S2-O5-C6 -146°; S2-O5-C6-C7 -73° | 3.9
- 4: C1-S2-O5-C6 154°; S2-O5-C6-C7 41° | 8.2